Computed conformers (isolated molecules, atoms numbered as in the SMILES, hydrogens last, from a machine-learned potential, ±0.4 kJ/mol):

**COC(=O)C/C=N/O**

conformer: shape | energy above the lowest (kJ/mol)
- 1: C1-O2-C3-O4 0°; O2-C3-C5-C6 173°; C3-C5-C6-N7 -127°; C6-N7-O8-H15 -179° | 0.0
- 2: C1-O2-C3-O4 0°; O2-C3-C5-C6 -24°; C3-C5-C6-N7 -118°; C6-N7-O8-H15 -180° | 2.7
- 3: C1-O2-C3-O4 -4°; O2-C3-C5-C6 -84°; C3-C5-C6-N7 0°; C6-N7-O8-H15 179° | 6.6
- 4: C1-O2-C3-O4 -179°; O2-C3-C5-C6 -176°; C3-C5-C6-N7 128°; C6-N7-O8-H15 178° | 31.4
- 5: C1-O2-C3-O4 178°; O2-C3-C5-C6 -87°; C3-C5-C6-N7 120°; C6-N7-O8-H15 -179° | 32.4

**COC(=O)C/C=N\O**

- 1: C1-O2-C3-O4 0°; O2-C3-C5-C6 179°; C3-C5-C6-N7 180°; C6-N7-O8-H15 -180° | 0.0
- 2: C1-O2-C3-O4 0°; O2-C3-C5-C6 43°; C3-C5-C6-N7 177°; C6-N7-O8-H15 180° | 5.9
- 3: C1-O2-C3-O4 -1°; O2-C3-C5-C6 -30°; C3-C5-C6-N7 -99°; C6-N7-O8-H15 -179° | 8.5
- 4: C1-O2-C3-O4 -179°; O2-C3-C5-C6 -178°; C3-C5-C6-N7 179°; C6-N7-O8-H15 -179° | 30.7